Calculated enthalpies of isomers of C12H21NO2 (isolated molecules, 298.15 K, ±1 kJ/mol):

| isomer | relative enthalpy (kJ/mol) |
| --- | --- |
| N[C@H]1CCC[C@]23OCCC[C@H]2C[C@@H](O)[C@@H]13 | 0 |
| N[C@H]1CCC[C@]23OCCC[C@H]2C[C@H](O)[C@@H]13 | 4 |
| N[C@H]1CCC[C@]23OCCC[C@@H]2C[C@@H](O)[C@H]13 | 23 |
| N[C@H]1CCC[C@]23OCCC[C@@H]2C[C@H](O)[C@@H]13 | 96 |